Distorted molecules, computed forces (eV/Å, ±0.009) and positions (Å). Atoms in the order of the SMILES, hydrogens last

C=C(C)/C=C\[C@H]1C[C@H]1F

Energy above the relaxed shape: 0.555 eV

atom Fx Fy Fz x y z
C1 0.008 -0.030 -0.062 -1.296 0.588 1.533
C2 0.006 0.013 0.071 -1.660 0.445 0.252
C3 -0.013 0.024 0.012 -2.767 1.261 -0.352
C4 -0.010 -0.023 -0.015 -1.043 -0.548 -0.642
C5 0.003 -0.056 -0.019 0.261 -0.831 -0.766
C6 0.023 0.025 0.113 1.364 -0.166 -0.054
C7 1.418 1.285 3.275 2.428 -1.031 0.625
C8 0.087 0.016 0.084 2.752 -0.270 -0.604
F9 0.002 -0.005 0.030 2.929 -0.991 -1.754
H10 0.000 0.000 0.001 -0.534 -0.038 1.974
H11 -0.010 0.023 0.015 -1.779 1.317 2.168
H12 0.006 0.004 -0.007 -2.400 1.848 -1.194
H13 -0.010 -0.009 -0.003 -3.553 0.609 -0.737
H14 0.013 -0.016 -0.012 -3.207 1.936 0.380
H15 0.009 0.015 0.004 -1.730 -1.081 -1.291
H16 -0.008 0.024 0.016 0.552 -1.597 -1.475
H17 -0.003 0.003 -0.026 1.121 0.764 0.438
H18 0.063 -0.007 0.162 2.313 -2.097 0.501
H19 -1.579 -1.304 -3.629 2.924 -0.640 1.757
H20 -0.003 0.017 -0.011 3.408 0.586 -0.570

C[C@](O)(C#N)c1ccc(C(F)(F)F)cc1

Energy above the relaxed shape: 0.436 eV

atom Fx Fy Fz x y z
C1 -2.371 -0.062 0.141 1.638 -0.743 2.333
C2 1.781 -0.532 0.410 0.990 0.554 1.788
O3 0.279 -2.851 0.724 2.126 1.430 1.637
C4 -0.859 0.456 0.582 0.122 1.107 2.821
N5 0.354 -0.225 -0.295 -0.598 1.564 3.608
C6 2.363 0.416 -0.909 0.235 0.280 0.504
C7 0.474 0.069 1.925 0.994 0.206 -0.702
C8 1.847 0.343 -1.137 0.342 -0.106 -1.865
C9 -3.104 -0.454 0.664 -0.994 -0.312 -1.891
C10 1.498 -0.799 -0.688 -1.746 -0.591 -3.180
F11 0.320 0.228 0.106 -2.807 -1.389 -3.023
F12 -0.608 0.075 0.873 -0.915 -1.183 -4.106
F13 -0.535 0.717 -0.010 -2.149 0.514 -3.774
C14 1.944 -0.065 -1.209 -1.765 -0.236 -0.700
C15 -1.991 -0.072 0.730 -1.103 0.053 0.483
H16 0.181 0.042 -0.194 0.832 -1.457 2.543
H17 0.822 -0.361 -1.152 2.303 -1.173 1.646
H18 0.623 0.588 0.986 2.134 -0.595 3.252
H19 -0.963 2.764 -1.082 1.831 2.231 1.320
H20 -1.168 -0.031 -0.135 2.101 0.343 -0.657
H21 -0.248 -0.126 0.018 0.934 -0.148 -2.774
H22 -1.033 -0.099 0.097 -2.796 -0.442 -0.741
H23 0.396 -0.022 -0.446 -1.696 0.117 1.408